# Conformers (calculated, isolated molecules, atoms numbered as in the SMILES, hydrogens last, ±0.1 kcal/mol)

## CCO[C@@H]1CCC[C@]2(C(=O)OC3CCC3)CCCS[C@@H]2N1CN

conformer	shape	relative energy (kcal/mol)
1	C1-C2-O3-C4 -167°; C2-O3-C4-C5 -72°; C7-C8-C9-O10 -96°; C8-C9-O11-C12 179°; C9-O11-C12-C13 -177°; C7 on C8 equatorial; C9 on C8 axial; N21 on C20 axial	0.00
2	C1-C2-O3-C4 -175°; C2-O3-C4-C5 -80°; C7-C8-C9-O10 85°; C8-C9-O11-C12 174°; C9-O11-C12-C13 -81°; C7 on C8 equatorial; C9 on C8 axial; N21 on C20 axial	0.92
3	C1-C2-O3-C4 117°; C2-O3-C4-C5 -77°; C7-C8-C9-O10 83°; C8-C9-O11-C12 175°; C9-O11-C12-C13 -81°; C7 on C8 equatorial; C9 on C8 axial; N21 on C20 axial	3.37
4	C1-C2-O3-C4 -82°; C2-O3-C4-C5 -97°; C7-C8-C9-O10 87°; C8-C9-O11-C12 174°; C9-O11-C12-C13 -176°; C7 on C8 equatorial; C9 on C8 axial; N21 on C20 axial; hydrogen bond N23-H···O3 2.22 Å	3.96
5	C1-C2-O3-C4 -174°; C2-O3-C4-C5 -79°; C7-C8-C9-O10 -23°; C8-C9-O11-C12 175°; C9-O11-C12-C13 179°	4.07

## CCO[C@@H]1CCC[C@]2(C(=O)OC3CCC3)CCCS[C@H]2N1CN

conformer	shape	relative energy (kcal/mol)
1	C1-C2-O3-C4 76°; C2-O3-C4-C5 -172°; C7-C8-C9-O10 -93°; C8-C9-O11-C12 -178°; C9-O11-C12-C13 -177°; C7 on C8 equatorial; C9 on C8 axial; N21 on C20 equatorial	0.00
2	C1-C2-O3-C4 74°; C2-O3-C4-C5 -109°; C7-C8-C9-O10 -14°; C8-C9-O11-C12 177°; C9-O11-C12-C13 176°; C7 on C8 equatorial; C9 on C8 axial; N21 on C20 equatorial	1.01
3	C1-C2-O3-C4 176°; C2-O3-C4-C5 -175°; C7-C8-C9-O10 134°; C8-C9-O11-C12 -175°; C9-O11-C12-C13 76°; hydrogen bond N23-H···O10 2.21 Å	1.76
4	C1-C2-O3-C4 -172°; C2-O3-C4-C5 -74°; C7-C8-C9-O10 -18°; C8-C9-O11-C12 180°; C9-O11-C12-C13 174°	1.84
5	C1-C2-O3-C4 -174°; C2-O3-C4-C5 -73°; C7-C8-C9-O10 -82°; C8-C9-O11-C12 178°; C9-O11-C12-C13 -74°; C7 on C8 equatorial; C9 on C8 axial; N21 on C20 equatorial	2.42

## CCO[C@@H]1CCC[C@@H]2CCC[C@H](C)C[C@H]21

conformer	shape	relative energy (kcal/mol)
1	C1-C2-O3-C4 -179°; C2-O3-C4-C5 -84°; O3 on C4 equatorial; C9 on C8 equatorial; C14 on C15 equatorial	0.00
2	C1-C2-O3-C4 180°; C2-O3-C4-C5 -83°; O3 on C4 equatorial; C9 on C8 equatorial; C14 on C15 equatorial	1.73
3	C1-C2-O3-C4 -180°; C2-O3-C4-C5 -81°; O3 on C4 equatorial; C9 on C8 equatorial; C14 on C15 equatorial	2.35
4	C1-C2-O3-C4 168°; C2-O3-C4-C5 54°; O3 on C4 equatorial; C9 on C8 equatorial; C14 on C15 equatorial	3.33
5	C1-C2-O3-C4 -86°; C2-O3-C4-C5 -82°; O3 on C4 equatorial; C9 on C8 equatorial; C14 on C15 equatorial	3.38

## CCO[C@@H]1CCC[C@@H]2CNCCC[C@@H]21

conformer	shape	relative energy (kcal/mol)
1	C1-C2-O3-C4 86°; C2-O3-C4-C5 -154°; O3 on C4 equatorial; C9 on C8 equatorial; C13 on C14 axial	0.00
2	C1-C2-O3-C4 -179°; C2-O3-C4-C5 -79°; O3 on C4 equatorial; C9 on C8 equatorial; C13 on C14 axial	0.38
3	C1-C2-O3-C4 -84°; C2-O3-C4-C5 -86°; O3 on C4 equatorial; C9 on C8 equatorial; C13 on C14 axial	1.43
4	C1-C2-O3-C4 -176°; C2-O3-C4-C5 -78°; O3 on C4 axial; C9 on C8 axial; C13 on C14 equatorial	1.50
5	C1-C2-O3-C4 -86°; C2-O3-C4-C5 -86°; O3 on C4 axial; C9 on C8 axial; C13 on C14 equatorial	2.62

## CCO[C@@H]1CCC[C@H]2CNCCC[C@@H]21

conformer	shape	relative energy (kcal/mol)
1	C1-C2-O3-C4 -174°; C2-O3-C4-C5 -76°; O3 on C4 axial; C9 on C8 equatorial; C13 on C14 equatorial	0.00
2	C1-C2-O3-C4 -86°; C2-O3-C4-C5 -86°; O3 on C4 axial; C9 on C8 equatorial; C13 on C14 equatorial	1.05
3	C1-C2-O3-C4 114°; C2-O3-C4-C5 -72°; O3 on C4 axial; C9 on C8 equatorial; C13 on C14 equatorial	1.57
4	C1-C2-O3-C4 -180°; C2-O3-C4-C5 -80°; O3 on C4 axial; C9 on C8 equatorial; C13 on C14 equatorial	1.57

## CCO[C@@H]1CCC[C@@H]2NCC[C@@]3(N(C)C)NCC[C@]213

conformer	shape	relative energy (kcal/mol)
1	C1-C2-O3-C4 -179°; C2-O3-C4-C5 -90°; C11-C12-N13-C14 45°	0.00
2	C1-C2-O3-C4 -165°; C2-O3-C4-C5 -69°; C11-C12-N13-C14 -43°; hydrogen bond N16-H···N9 2.20 Å	2.91
3	C1-C2-O3-C4 70°; C2-O3-C4-C5 -103°; C11-C12-N13-C14 -32°; hydrogen bond N9-H···O3 2.15 Å	4.55
4	C1-C2-O3-C4 134°; C2-O3-C4-C5 -72°; C11-C12-N13-C14 -43°; hydrogen bond N16-H···N9 2.20 Å	4.59
5	C1-C2-O3-C4 -88°; C2-O3-C4-C5 -83°; C11-C12-N13-C14 52°	6.96